Computed geometry (isolated molecules, Å, at the energy minimum)

19
C6H7F3N2O
H -1.29 0.27 0.63
N 0.41 1.33 -1.15
C -0.09 -1.33 1.43
H 0.15 0.82 1.46
C 0.94 1.49 -2.48
H 1.31 2.50 -2.62
C -0.06 1.20 -3.52
C -0.24 0.04 0.80
F -0.67 -2.63 3.29
O 1.14 -0.81 -0.98
F -0.32 -0.53 3.64
F -2.11 -1.17 2.63
H -0.50 -2.10 0.78
H 0.96 -1.56 1.60
C 0.50 0.12 -0.52
H -0.25 2.00 -0.82
C -0.80 -1.42 2.75
N -0.86 0.99 -4.33
H 1.77 0.79 -2.59
SMILES: N#CCNC(=O)CCC(F)(F)F